## Bonds broken and formed, computed (isolated molecules, 298.15 K, bond dissociation enthalpies in kcal/mol, ±0.4 kcal/mol)

BCS(C)(=O)=O + Br -> CS(=O)(=O)CBBr + [H][H]: ΔH -18.3 kcal/mol
  broken: B-H in BCS(C)(=O)=O 104.9, Br-H in Br 87.2
  formed: B-Br in CS(=O)(=O)CBBr 106.3, H-H in [H][H] 104.1

BCSC + [H][H] -> BC + CS: ΔH -12.3 kcal/mol
  broken: C-S in BCSC 64.3, H-H in [H][H] 104.1
  formed: C-H in BC 94.6, S-H in CS 86.1

BC[SiH3] + C -> CBC[SiH3] + [H][H]: ΔH 0.5 kcal/mol
  broken: B-H in BC[SiH3] 104.3, C-H in C 104.7
  formed: B-C in CBC[SiH3] 104.4, H-H in [H][H] 104.1

BCc1ccc(C(F)(F)F)cc1 + S -> FC(F)(F)c1ccc(CBS)cc1 + [H][H]: ΔH -20.6 kcal/mol
  broken: B-H in BCc1ccc(C(F)(F)F)cc1 104.9, S-H in S 90.9
  formed: B-S in FC(F)(F)c1ccc(CBS)cc1 112.3, H-H in [H][H] 104.1